A relaxed molecule: computed positions (Å); atoms in the order of the SMILES, hydrogens last

# COC(=O)[C@@H]1C(=O)OC[C@H]1CN

atom	x (Å)	y (Å)	z (Å)
C1	1.68	0.62	3.04
O2	1.58	0.58	1.61
C3	0.33	0.50	1.15
O4	-0.65	0.42	1.84
C5	0.31	0.55	-0.36
C6	0.16	1.98	-0.85
O7	0.65	2.97	-0.40
O8	-0.66	2.00	-1.93
C9	-1.09	0.66	-2.26
C10	-0.88	-0.16	-0.99
C11	-0.66	-1.63	-1.23
N12	-0.28	-2.28	0.02
H13	1.23	-0.27	3.47
H14	2.74	0.66	3.25
H15	1.17	1.50	3.42
H16	1.26	0.17	-0.74
H17	-2.12	0.72	-2.58
H18	-0.47	0.29	-3.08
H19	-1.74	-0.01	-0.33
H20	0.16	-1.76	-1.94
H21	-1.56	-2.06	-1.70
H22	-1.01	-2.17	0.71
H23	-0.14	-3.27	-0.12